# Conformers, calculated (isolated molecules, atoms numbered as in the SMILES, hydrogens last, machine-learned potential, ±0.1 kcal/mol)

## C=C[C@H](Cc1ccccc1)N/C=C\C

conformer: shape | ΔE (kcal/mol)
- 1: C1-C2-C3-C4 134°; C2-C3-C4-C5 -67°; C3-C4-C5-C6 91°; C2-C3-N11-C12 -167°; C3-N11-C12-C13 -149° | 0.00
- 2: C1-C2-C3-C4 -114°; C2-C3-C4-C5 -180°; C3-C4-C5-C6 -75°; C2-C3-N11-C12 -66°; C3-N11-C12-C13 -144° | 0.08
- 3: C1-C2-C3-C4 -2°; C2-C3-C4-C5 176°; C3-C4-C5-C6 -82°; C2-C3-N11-C12 64°; C3-N11-C12-C13 149° | 0.29
- 4: C1-C2-C3-C4 -106°; C2-C3-C4-C5 -62°; C3-C4-C5-C6 -87°; C2-C3-N11-C12 -170°; C3-N11-C12-C13 -150° | 0.75
- 5: C1-C2-C3-C4 -115°; C2-C3-C4-C5 -65°; C3-C4-C5-C6 -90°; C2-C3-N11-C12 -62°; C3-N11-C12-C13 146° | 0.96

## C=C[C@H](Cc1ccccc1)N/C=C/C(C)(C)C

- 1: C1-C2-C3-C4 -102°; C2-C3-C4-C5 -179°; C3-C4-C5-C6 -72°; C2-C3-N11-C12 -78°; C3-N11-C12-C13 13° | 0.00
- 2: C1-C2-C3-C4 -116°; C2-C3-C4-C5 179°; C3-C4-C5-C6 -77°; C2-C3-N11-C12 -67°; C3-N11-C12-C13 -141° | 0.09
- 3: C1-C2-C3-C4 134°; C2-C3-C4-C5 -69°; C3-C4-C5-C6 -89°; C2-C3-N11-C12 -167°; C3-N11-C12-C13 17° | 0.17
- 4: C1-C2-C3-C4 -1°; C2-C3-C4-C5 176°; C3-C4-C5-C6 -82°; C2-C3-N11-C12 64°; C3-N11-C12-C13 143° | 0.25
- 5: C1-C2-C3-C4 -112°; C2-C3-C4-C5 -65°; C3-C4-C5-C6 -91°; C2-C3-N11-C12 -67°; C3-N11-C12-C13 -15° | 0.61